# Electron affinities of radicals (computed, gas phase, 298.15 K, ±0.02 eV)

radical                 anion                    electron affinity (eV)
CN=N[CH]C#N             CN=N[CH-]C#N             2.389
[C]#Cc1oc(OC)cc1C(=O)O  [C-]#Cc1oc(OC)cc1C(=O)O  3.657
C#Cc1oc(OC)cc1C([O])=O  C#Cc1oc(OC)cc1C(=O)[O-]  3.659